Bonds broken and formed (calculated, gas phase, 298.15 K, bond dissociation enthalpies in kcal/mol, ±0.6 kcal/mol):

NC(=O)C1CCC(c2ccncc2)C1=O + hydrogen bromide (Br) -> Brc1ccncc1 + NC(=O)C1CCCC1=O: ΔH 7.7 kcal/mol
  broken: C-C in NC(=O)C1CCC(c2ccncc2)C1=O 92.7, Br-H in hydrogen bromide (Br) 87.2
  formed: C-Br in Brc1ccncc1 81.0, C-H in NC(=O)C1CCCC1=O 91.2

COc1ccnc(C=O)c1 + ammonia (N) -> Nc1ccnc(C=O)c1 + methanol (CO): ΔH -0.4 kcal/mol
  broken: C-O in COc1ccnc(C=O)c1 104.1, N-H in ammonia (N) 107.2
  formed: C-N in Nc1ccnc(C=O)c1 107.0, O-H in methanol (CO) 104.7

COC(=O)C1CCCC(S(C)(=O)=O)C1 + hydrogen sulfide (S) -> CS(=O)(=O)C1CCCC(S)C1 + methyl formate (COC=O): ΔH 10.2 kcal/mol
  broken: C-C in COC(=O)C1CCCC(S(C)(=O)=O)C1 93.3, S-H in hydrogen sulfide (S) 90.9
  formed: C-S in CS(=O)(=O)C1CCCC(S)C1 74.6, C-H in methyl formate (COC=O) 99.4